# Tautomers (calculated, isolated molecules, 298.15 K, machine-learned potential, ±2 kJ/mol)

| tautomer A | tautomer B | ΔH (A to B) (kJ/mol) | ΔG (A to B) (kJ/mol) |
| --- | --- | --- | --- |
| Nc1ccc(-c2cc(CCl)[nH]n2)cc1 | NC1=CCC(=C2C=C(CCl)N=N2)C=C1 | 193.7 | 191.3 |
| Nc1ccc(-c2cc(CCl)[nH]n2)cc1 | N=C1C=CC(=C2C=C(CCl)NN2)C=C1 | 178.3 | 179.5 |
| Nc1ccc(-c2cc(CCl)[nH]n2)cc1 | N=C1C=CC(=C2C=C(CCl)N=N2)CC1 | 187.2 | 187.0 |
| Nc1ccc(-c2cc(CCl)[nH]n2)cc1 | Nc1ccc(-c2cc(CCl)n[nH]2)cc1 | -3.5 | -3.9 |
| Nc1ccc(-c2cc(OC(F)(F)F)n[nH]2)cc1 | Nc1ccc(C2=NN=C(OC(F)(F)F)C2)cc1 | 65.3 | 65.5 |
| Nc1ccc(-c2cc(OC(F)(F)F)n[nH]2)cc1 | NC1=CCC(=C2C=C(OC(F)(F)F)N=N2)C=C1 | 194.2 | 192.5 |
| Nc1ccc(-c2cc(OC(F)(F)F)n[nH]2)cc1 | N=C1C=CC(c2cc(OC(F)(F)F)n[nH]2)=CC1 | 116.7 | 115.3 |
| Nc1ccc(-c2cc(OC(F)(F)F)n[nH]2)cc1 | N=C1C=CC(=C2C=C(OC(F)(F)F)NN2)C=C1 | 188.9 | 190.0 |
| Nc1ccc(-c2ccn[nH]2)cc1 | N=C1C=CC(c2ccn[nH]2)=CC1 | 114.2 | 112.7 |
| Nc1ccc(-c2ccn[nH]2)cc1 | N=C1C=CC(c2cc[nH]n2)=CC1 | 107.7 | 106.3 |
| Nc1ccc(-c2ccn[nH]2)cc1 | Nc1ccc(-c2cc[nH]n2)cc1 | -1.5 | -1.1 |
| Nc1ccc(-c2ccn[nH]2)cc1 | NC1=CCC(=C2C=CN=N2)C=C1 | 199.9 | 198.6 |
| O=C(O)Cc1cc(-c2ccc(F)cc2)[nH]n1 | O=C(O)C=C1C=C(c2ccc(F)cc2)NN1 | 71.4 | 75.6 |
| O=C(O)Cc1cc(-c2ccc(F)cc2)[nH]n1 | OC(O)=Cc1cc(-c2ccc(F)cc2)n[nH]1 | 79.1 | 79.6 |
| O=C(O)Cc1cc(-c2ccc(F)cc2)[nH]n1 | OC(O)=Cc1cc(-c2ccc(F)cc2)[nH]n1 | 55.5 | 58.8 |
| O=C(O)Cc1cc(-c2ccc(F)cc2)[nH]n1 | O=C(O)Cc1cc(-c2ccc(F)cc2)n[nH]1 | -6.8 | -5.3 |
| O=C(O)Cc1cc(CCO)[nH]n1 | OCC=C1C=C(C=C(O)O)NN1 | 209.1 | 207.7 |
| O=C(O)Cc1cc(CCO)[nH]n1 | O=C(O)CC1=CC(=CCO)NN1 | 138.9 | 135.9 |
| O=C(O)Cc1cc(CCO)[nH]n1 | O=C(O)C=C1C=C(CCO)NN1 | 75.4 | 77.2 |
| O=C(O)Cc1cc(CCO)[nH]n1 | OCCc1cc(C=C(O)O)[nH]n1 | 84.3 | 83.1 |
| O=C(O)Cc1cc(F)n[nH]1 | O=C(O)Cc1cc(F)[nH]n1 | 17.6 | 16.2 |
| O=C(O)Cc1cc(F)n[nH]1 | O=C(O)CC1=NN=C(F)C1 | 73.9 | 72.2 |
| O=C(O)Cc1cc(F)n[nH]1 | OC(O)=Cc1cc(F)n[nH]1 | 85.5 | 84.6 |
| O=C(O)Cc1cc(F)n[nH]1 | OC(O)=Cc1cc(F)[nH]n1 | 72.8 | 74.5 |
| O=C(O)Cc1cc(OC(F)(F)F)[nH]n1 | O=C(O)CC1=NN=C(OC(F)(F)F)C1 | 58.4 | 58.9 |
| O=C(O)Cc1cc(OC(F)(F)F)[nH]n1 | O=C(O)Cc1cc(OC(F)(F)F)n[nH]1 | -14.0 | -12.5 |
| O=C(O)Cc1cc(OC(F)(F)F)[nH]n1 | OC(O)=CC1=NN=C(OC(F)(F)F)C1 | 92.3 | 96.9 |
| O=C(O)Cc1cc(OC(F)(F)F)[nH]n1 | OC(O)=Cc1cc(OC(F)(F)F)n[nH]1 | 70.8 | 71.5 |
| O=C(O)Cc1cc[nH]n1 | OC(O)=Cc1cc[nH]n1 | 55.1 | 56.8 |
| O=C(O)Cc1cc[nH]n1 | O=C(O)Cc1ccn[nH]1 | -2.4 | -3.4 |
| O=C(O)Cc1cc[nH]n1 | O=C(O)C=C1C=CNN1 | 77.4 | 79.8 |
| O=C(O)Cc1cc[nH]n1 | OC(O)=Cc1ccn[nH]1 | 84.6 | 83.6 |
| O=C(O)Cc1ccn[nH]1 | O=C(O)Cc1cc[nH]n1 | 2.4 | 3.4 |
| O=C(O)Cc1ccn[nH]1 | OC(O)=Cc1cc[nH]n1 | 57.5 | 60.3 |
| O=C(O)Cc1ccn[nH]1 | OC(O)=Cc1ccn[nH]1 | 87.0 | 87.1 |
| O=C(O)Cc1ccn[nH]1 | O=C(O)C=C1C=CNN1 | 79.8 | 83.2 |
| O=C(O)c1cc(-c2ccccc2)[nH]n1 | OC(O)=C1C=C(c2ccccc2)N=N1 | 124.9 | 125.7 |
| O=C(O)c1cc(-c2ccccc2)[nH]n1 | O=C(O)c1cc(-c2ccccc2)n[nH]1 | -6.7 | -6.8 |
| O=C(O)c1cc(-c2ccccc2)[nH]n1 | O=C(O)C1C=C(c2ccccc2)N=N1 | 126.9 | 126.3 |
| O=C(O)c1cc(-c2ccccc2)n[nH]1 | O=C(O)c1cc(-c2ccccc2)[nH]n1 | 6.7 | 6.8 |
| O=C(O)c1cc(-c2ccccc2)n[nH]1 | O=C(O)C1C=C(c2ccccc2)N=N1 | 133.6 | 133.1 |
| O=C(O)c1cc(-c2ccccc2)n[nH]1 | OC(O)=C1C=C(c2ccccc2)N=N1 | 131.6 | 132.5 |
| O=C(O)c1cc(C2CC2)[nH]n1 | O=C(O)c1cc(C2CC2)n[nH]1 | -7.7 | -7.7 |
| O=C(O)c1cc(C2CC2)[nH]n1 | O=C(O)C1C=C(C2CC2)N=N1 | 127.0 | 125.6 |
| O=C(O)c1cc(C2CC2)[nH]n1 | OC(O)=C1C=C(C2CC2)N=N1 | 129.0 | 129.5 |